Isomers, computed (isolated molecules, 298.15 K)

**C14H11NS2 (±3 kJ/mol)**

{"isomer": "Cc1ccc(Sc2ccccc2)c2ncsc12", "delta_h_relative_to_the_lowest_isomer_listed_kj_per_mol": 0}
{"isomer": "Nc1ccc(-c2ccc(-c3cccs3)s2)cc1", "delta_h_relative_to_the_lowest_isomer_listed_kj_per_mol": 28}

**C5H11BN2O2 (±0.8 kJ/mol)**

{"isomer": "C=C[C@@H](N)N/C=C/B(O)O", "delta_h_relative_to_the_lowest_isomer_listed_kj_per_mol": 4}
{"isomer": "C=C[C@@H](N)N/C=C\\B(O)O", "delta_h_relative_to_the_lowest_isomer_listed_kj_per_mol": 0}

**C5H11NO (±0.7 kJ/mol)**

{"isomer": "C[N@@]1C[C@H]1CCO", "delta_h_relative_to_the_lowest_isomer_listed_kj_per_mol": 24}
{"isomer": "C[N@@]1C[C@@H]1CCO", "delta_h_relative_to_the_lowest_isomer_listed_kj_per_mol": 0}

**C10H18ClNO4 (±1.1 kJ/mol)**

{"isomer": "C[C@@H]1OC[C@@H](CC(O)O)[C@H]2N[C@@H](Cl)[C@@H](O)[C@@H]21", "delta_h_relative_to_the_lowest_isomer_listed_kj_per_mol": 26}
{"isomer": "C[C@@H]1OC[C@H](CC(O)O)[C@@H]2N[C@@H](Cl)[C@H](O)[C@H]21", "delta_h_relative_to_the_lowest_isomer_listed_kj_per_mol": 13}
{"isomer": "C[C@@H]1OC[C@@H](CC(O)O)[C@@H]2N[C@@H](Cl)[C@@H](O)[C@H]21", "delta_h_relative_to_the_lowest_isomer_listed_kj_per_mol": 0}
{"isomer": "C[C@@H]1OC[C@H](CC(O)O)[C@@H]2N[C@@H](Cl)[C@@H](O)[C@@H]21", "delta_h_relative_to_the_lowest_isomer_listed_kj_per_mol": 0}

**C11H14N6O2S (±4 kJ/mol)**

{"isomer": "N#C[C@@H]1CCN[C@@H]1/N=N/C(=O)c1scc(NO)c1CN", "delta_h_relative_to_the_lowest_isomer_listed_kj_per_mol": 362}
{"isomer": "CSc1cc(NC(=O)c2nnn[nH]2)ccc1O[C@@H](C)N", "delta_h_relative_to_the_lowest_isomer_listed_kj_per_mol": 106}
{"isomer": "NC(=O)c1nnc(C(N)(N)CSc2cccc(N)c2)o1", "delta_h_relative_to_the_lowest_isomer_listed_kj_per_mol": 0}
{"isomer": "NS(=O)(=O)c1ncnc2c1[C@@H](Cc1cc[nH]n1)NCC2", "delta_h_relative_to_the_lowest_isomer_listed_kj_per_mol": 82}
{"isomer": "C=Cc1nc(N(C)C)nn1[C@@H](CC(=O)O)c1nncs1", "delta_h_relative_to_the_lowest_isomer_listed_kj_per_mol": 120}

**C6H5NO (±1.5 kJ/mol)**

{"isomer": "C#Cc1cc(C)no1", "delta_h_relative_to_the_lowest_isomer_listed_kj_per_mol": 128}
{"isomer": "C#CCc1ccno1", "delta_h_relative_to_the_lowest_isomer_listed_kj_per_mol": 143}
{"isomer": "C=CC(=C=O)CC#N", "delta_h_relative_to_the_lowest_isomer_listed_kj_per_mol": 0}
{"isomer": "C#Cc1ccc(N)o1", "delta_h_relative_to_the_lowest_isomer_listed_kj_per_mol": 51}
{"isomer": "C#Cc1nc(C)co1", "delta_h_relative_to_the_lowest_isomer_listed_kj_per_mol": 37}